Electron affinities of radicals, computed (gas phase, 298.15 K, machine-learned potential, ±1.9 kJ/mol):

radical             anion                electron affinity (kJ/mol)
CN(C)C=C[CH]C=O     CN(C)C=C[CH-]C=O     135.1
COC=C[C](N)C=O      COC=C[C-](N)C=O      123.9
COC=CC([NH])C=O     COC=CC([NH-])C=O     157.8
COC=C[CH]C=O        COC=C[CH-]C=O        160.2
CP(C)[C](C=O)C=CN   CP(C)[C-](C=O)C=CN   188.4
CP(C)C(C=O)C=C[NH]  CP(C)C(C=O)C=C[NH-]  166.6
CP(C)C=C[CH]C=O     CP(C)C=C[CH-]C=O     215.6
[CH2]S(=O)C=CCC=O   [CH2-]S(=O)C=CCC=O   203.7
CS(=O)C=C[CH]C=O    CS(=O)C=C[CH-]C=O    244.5
CS[C](C=O)C=CC#N    CS[C-](C=O)C=CC#N    271.6
N#CC=C[C](S)C=O     N#CC=C[C-](S)C=O     280.8
N#CC=CC([S])C=O     N#CC=CC([S-])C=O     313.6
[NH]C(=O)C=CCC=O    [NH-]C(=O)C=CCC=O    313.0
NC(=O)C=C[CH]C=O    NC(=O)C=C[CH-]C=O    250.6
NC=C[C](C=O)C(=O)O  NC=C[C-](C=O)C(=O)O  244.6
[NH]C=CC(C=O)C1CC1  [NH-]C=CC(C=O)C1CC1  173.6
NC=C[C](C=O)C1CC1   NC=C[C-](C=O)C1CC1   143.3
O=C[C](C=CO)CO      O=C[C-](C=CO)CO      183.9
[O]C=CC(C=O)CO      O=CC(C=C[O-])CO      271.7